## Geometry, calculated (isolated molecules, Å, at the energy minimum)

15
C4H9NSi
H 2.59 -1.60 1.16
C -0.45 0.81 -0.11
H -1.02 0.74 -2.19
H -2.08 1.73 -1.19
C 0.40 -0.47 -0.09
H -0.93 0.93 0.86
H -2.18 -0.03 -1.10
Si 1.78 -0.38 1.20
C -0.43 -1.64 0.16
H 0.88 -0.60 -1.07
C -1.50 0.81 -1.21
N -1.09 -2.56 0.39
H 1.18 -0.20 2.53
H 2.61 0.80 0.87
H 0.23 1.66 -0.23

Structure: CC[C@@H]([SiH3])C#N

23
C7H14N2
N -1.60 -2.28 -0.57
C 1.30 -0.94 -2.42
C -0.06 0.54 0.78
H -1.22 0.05 -2.46
C -0.75 -1.52 -0.40
H -1.51 1.46 2.97
C -0.17 -0.05 2.18
C -0.54 1.01 3.21
H -1.01 1.00 0.50
H 1.21 -1.04 0.11
H 0.71 1.31 0.75
H -0.03 1.17 -3.14
N 0.71 0.07 -1.55
H 1.65 -0.45 -3.32
H 0.58 -1.72 -2.70
C -0.40 0.73 -2.22
H 2.14 -1.40 -1.92
H -0.62 0.58 4.21
C 0.33 -0.51 -0.26
H 0.20 1.80 3.24
H -0.79 1.54 -1.60
H 0.78 -0.51 2.45
H -0.92 -0.84 2.18

Structure: CCC[C@@H](C#N)N(C)C

20
C6H9F3N2
F 1.30 2.45 -0.50
C 0.10 2.38 0.08
H -1.15 -1.77 1.00
H 0.05 -1.38 2.25
H -1.06 -0.14 1.71
C -0.97 -0.93 -1.49
N 0.52 -0.58 0.41
H 1.90 -2.02 0.99
C -0.78 1.32 -0.55
H 0.78 0.19 -1.48
H -1.65 1.19 0.07
H 0.89 -2.53 -0.38
F 0.28 2.19 1.38
H 2.18 -1.34 -0.61
N -1.69 -1.69 -1.97
C 1.41 -1.68 0.08
C -0.04 0.00 -0.79
C -0.47 -0.99 1.38
F -0.48 3.59 -0.06
H -1.11 1.72 -1.51

Structure: CN(C)[C@@H](C#N)CC(F)(F)F

19
C6H10N2O
O 0.56 -1.43 2.82
H 0.47 1.01 -2.30
H -0.21 1.66 0.53
N 0.64 0.04 -0.41
C -0.93 -0.12 1.48
H -0.40 -1.32 -1.67
H 1.40 1.88 -1.06
H 0.10 -1.96 -0.09
C -0.51 0.65 0.23
H 0.90 0.53 2.55
H 1.30 -1.69 -1.34
H -1.66 0.47 2.04
H -1.39 -1.08 1.23
C -1.67 0.81 -0.69
C 0.28 -0.36 2.35
H 2.09 0.45 -1.84
C 0.38 -1.30 -0.91
N -2.53 0.89 -1.45
C 1.17 0.89 -1.46

Structure: CN(C)[C@@H](C#N)CC=O

22
C6H12N2OS
C -0.42 -1.62 2.70
O -1.87 -2.32 0.61
C 0.74 0.16 -2.50
H 0.41 -0.85 -2.73
C -1.10 0.21 0.77
C 0.32 2.07 -1.12
H 0.60 0.78 -3.38
H -1.94 0.64 0.22
S -1.80 -1.23 1.62
H -0.74 -2.48 3.28
H 1.81 0.14 -2.26
H 1.36 2.14 -0.79
H 0.19 2.67 -2.01
H -0.77 0.92 1.52
H 0.46 -1.87 2.12
N -0.07 0.70 -1.42
C -0.03 -0.17 -0.25
H -0.33 2.48 -0.34
C 1.31 -0.20 0.37
H -0.23 -0.78 3.36
N 2.38 -0.18 0.82
H -0.27 -1.19 -0.59

Structure: CN(C)[C@@H](C#N)C[S@](C)=O

21
C6H11N3O
H 0.15 2.65 1.52
N 0.16 0.94 0.31
H 1.58 1.63 1.75
H 1.86 1.66 -0.75
C 0.62 -0.44 0.37
H 0.35 -0.85 1.34
C 0.76 1.66 -0.81
C -0.02 -1.33 -0.72
H 0.01 1.11 2.39
H 0.42 2.69 -0.80
N 1.35 -3.56 -0.75
C 0.70 -2.60 -0.76
H 0.47 1.21 -1.75
C -1.52 -1.59 -0.55
H -3.22 -0.61 -0.04
H -1.73 0.35 0.06
N -2.23 -0.50 -0.19
O -2.01 -2.68 -0.77
C 0.50 1.62 1.56
H 1.71 -0.50 0.27
H 0.11 -0.86 -1.70

Structure: CN(C)C[C@@H](C#N)C(N)=O